# Calculated geometry (gas phase, Å, at the energy minimum)

20
C7H11NO
C 0.13 -1.94 0.07
C 0.12 0.21 -1.26
N 0.41 -2.53 1.38
H 1.11 4.46 -0.05
C -0.67 0.27 1.02
C -0.82 1.38 -0.94
C -0.07 2.60 -0.60
H -1.51 1.60 -1.76
H 1.39 -2.46 1.59
H -0.39 -0.48 -1.92
C 0.35 -0.44 0.12
H -1.23 -0.42 1.65
C 0.56 3.58 -0.30
H 1.04 0.53 -1.74
H -0.92 -2.13 -0.17
H 1.36 -0.25 0.47
H 0.17 -3.52 1.39
H -0.18 1.01 1.66
H 0.73 -2.37 -0.74
O -1.59 0.91 0.15

Structure: C#C[C@H]1C[C@H](CN)CO1

20
C7H11NO
H -0.22 0.37 -2.74
C -0.72 -1.45 -0.43
H 1.15 0.55 1.66
C 1.04 -0.00 -1.00
H -1.43 -1.77 0.33
H 1.67 0.83 -0.69
O -1.31 -0.38 -1.16
C -0.84 3.02 -1.10
C 0.56 -0.87 0.16
C 0.27 -0.05 1.42
H 1.61 -0.61 -1.71
C -0.27 0.47 -1.66
H -1.06 4.04 -0.88
H -0.49 -2.29 -1.10
H 0.62 -1.44 2.88
H -0.54 0.65 1.20
H 1.28 -1.65 0.40
N -0.17 -0.93 2.50
H -0.56 -0.39 3.26
C -0.60 1.87 -1.35

Structure: C#C[C@H]1C[C@@H](CN)CO1

49
C18H27N3S
C -1.87 3.24 3.15
H -0.30 -2.64 -1.26
H 4.04 -0.48 -2.99
H 1.42 -3.94 -0.02
C 0.76 -2.36 -1.33
C -1.44 1.45 1.39
C 3.04 -0.90 -2.94
H -2.52 4.09 2.94
H 4.24 -0.75 -0.58
H 0.38 1.02 -0.64
C 0.89 -0.85 -1.55
H 0.76 -0.23 0.53
H -1.42 -1.28 -0.40
C 1.53 -2.85 -0.11
H -5.30 1.55 3.74
H -0.46 1.85 1.21
N 0.88 -1.00 -4.02
H 2.21 0.65 -4.19
H -0.83 -0.78 -2.86
H -3.57 -1.02 0.52
C 3.19 -0.98 -0.43
N -3.98 0.42 1.92
N -1.17 -0.31 -0.29
C -1.90 0.33 0.70
C 2.39 -0.45 -1.62
H -4.76 3.15 3.20
H 0.34 -0.81 -4.85
H 2.43 0.64 -1.61
C 0.25 -0.05 -0.41
H 1.11 -2.42 0.80
H 0.18 0.67 -2.90
H -0.85 3.54 2.90
C -3.18 -0.14 1.03
H -1.67 3.78 5.23
H 3.13 -1.98 -2.97
C 0.20 -0.43 -2.86
H 1.13 -2.86 -2.23
H -1.24 2.11 4.87
C -4.43 2.17 3.56
C 2.22 -0.45 -4.14
H 3.54 -2.80 0.68
C 3.00 -2.48 -0.22
C -1.94 2.91 4.64
H 2.67 -0.82 -5.06
C -3.54 1.51 2.56
S -3.61 2.40 5.17
C -2.28 2.06 2.32
H 2.88 -0.46 0.48
H 3.45 -3.03 -1.05

Structure: c1nc2c(cc1NC[C@]13CCCC[C@H]1CCNC3)CCSC2

49
C18H27N3S
H -2.08 -0.93 5.35
C -1.01 -2.02 0.90
N -1.45 -2.88 1.82
H -1.65 0.39 -3.46
C -0.40 -0.12 -1.17
C -1.47 -2.49 3.09
H -1.47 -0.35 -1.30
H -0.19 1.13 0.46
C -0.58 0.61 -3.52
C -1.05 -1.22 3.50
H -2.95 -3.08 4.52
H 1.61 3.73 0.20
C -0.06 1.03 -2.13
C 2.04 2.02 -1.07
C 1.23 3.26 -0.71
H 0.81 -1.90 5.37
H -0.24 0.65 2.82
N -0.10 0.15 0.23
H -0.65 0.09 5.15
H -0.47 1.46 -4.19
H 2.07 1.33 -0.22
C -1.99 -3.43 4.13
H -0.70 3.70 -0.21
H 3.28 0.40 -2.89
H -1.82 2.12 -1.51
C -0.77 2.32 -1.71
H 1.88 0.44 -4.88
H -0.23 -1.73 6.79
H 3.07 2.32 -1.29
C -0.59 -0.34 2.54
H 1.48 2.09 -3.10
C -1.06 -0.91 4.97
H 0.14 -1.02 -1.47
H 2.18 -0.67 -2.05
C 1.68 -0.34 -4.13
N -0.17 2.89 -0.50
S -0.84 -3.64 5.52
C -0.57 -0.72 1.19
H -1.01 -2.39 -0.12
C -0.22 -1.94 5.72
C 1.44 1.35 -2.29
H -2.13 -4.42 3.69
H 1.33 3.99 -1.53
H -0.04 -1.48 -3.50
H 2.20 -1.24 -4.46
C 0.17 -0.59 -4.09
H -0.20 -0.79 -5.10
C 2.22 0.14 -2.79
H -0.71 3.03 -2.55

Structure: c1nc2c(cc1NC[C@]13CCCC[C@@H]1CCNC3)CCSC2

40
C15H21O2PS
H -0.65 0.01 -4.29
C 1.40 0.37 0.43
H 4.64 1.90 2.07
H 5.60 -1.97 1.21
C -2.74 -0.16 -2.26
H -4.06 -1.87 -2.53
C 4.91 0.85 2.16
H 0.26 -0.52 3.99
H -3.07 0.17 -3.25
H -1.41 0.19 2.33
O -0.78 0.86 -0.23
C -0.37 0.13 2.05
P 4.10 -0.11 0.82
H -3.24 -1.83 -0.97
C 4.53 -1.81 1.37
H 1.70 0.62 -0.58
C 2.35 -0.02 1.36
H 4.64 0.49 3.15
H 0.64 -0.26 -3.10
H -4.57 1.91 -0.29
O -1.01 -1.77 -1.93
C -4.34 1.31 -1.18
C 0.05 0.45 0.77
C 1.93 -0.35 2.66
S -5.13 -0.32 -1.02
H -4.73 1.83 -2.05
C -2.85 1.06 -1.33
H 3.98 -2.53 0.78
C -2.18 0.81 0.01
H 2.64 -0.66 3.41
H -0.43 1.16 -2.98
H 5.99 0.77 2.04
C -1.33 -0.71 -2.41
H -2.37 1.93 -1.78
H -2.46 1.58 0.73
C -3.71 -1.21 -1.73
H 4.30 -1.97 2.43
H -2.46 -0.17 0.41
C -0.38 0.11 -3.24
C 0.58 -0.27 2.99

Structure: CC(=O)[C@H]1CSC[C@H]1COc1cccc(P(C)C)c1

40
C15H21O2PS
C -2.55 1.44 0.34
H 4.35 0.25 -1.90
S -1.17 3.19 1.81
H -5.79 2.68 0.14
O -4.49 1.22 1.73
H -2.49 -0.19 1.75
H -1.31 -2.33 -2.23
H 0.41 -3.58 -3.52
H -2.64 0.89 -0.60
C 0.12 -1.46 -0.90
C -1.83 0.60 1.40
H 2.80 -3.40 -2.89
H 1.76 -0.73 0.28
H -0.83 2.46 -0.48
H -0.09 -0.63 1.63
C -0.26 -2.26 -1.98
H -4.48 2.76 -1.07
C 0.70 -2.96 -2.69
C -4.72 2.81 -0.01
O -0.89 -0.81 -0.27
C -0.56 -0.01 0.86
P 4.22 -1.95 -0.87
C -3.97 1.78 0.78
C 4.19 -2.22 0.95
H 0.16 0.77 0.57
C 2.44 -2.05 -1.27
C -1.50 1.55 2.55
C -1.70 2.69 0.14
H -4.43 3.80 0.34
C 1.46 -1.35 -0.55
H -2.24 3.51 -0.32
H -0.63 1.23 3.11
H 5.19 -2.06 1.34
C 2.05 -2.86 -2.34
H 3.50 -1.54 1.46
H 5.47 0.10 -0.54
C 4.46 -0.13 -0.88
H 3.90 -3.24 1.16
H -2.35 1.64 3.23
H 3.74 0.39 -0.24

Structure: CC(=O)[C@H]1CSC[C@@H]1COc1cccc(P(C)C)c1